Conformers, computed (gas phase, atoms numbered as in the SMILES, hydrogens last, ±0.1 kcal/mol):

CCC[C@@](N)(O)c1ccc(C)cc1:

| conformer | shape | energy above the lowest (kcal/mol) |
| --- | --- | --- |
| 1 | C1-C2-C3-C4 177°; C2-C3-C4-N5 -179°; C3-C4-N5-H21 -177°; C3-C4-O6-H23 178°; C3-C4-C7-C8 83° | 0.00 |
| 2 | C1-C2-C3-C4 179°; C2-C3-C4-N5 179°; C3-C4-N5-H21 176°; C3-C4-O6-H23 -55°; C3-C4-C7-C8 72° | 0.81 |
| 3 | C1-C2-C3-C4 -179°; C2-C3-C4-N5 -61°; C3-C4-N5-H21 61°; C3-C4-O6-H23 -55°; C3-C4-C7-C8 78° | 1.53 |
| 4 | C1-C2-C3-C4 179°; C2-C3-C4-N5 64°; C3-C4-N5-H21 55°; C3-C4-O6-H23 -176°; C3-C4-C7-C8 116° | 1.83 |
| 5 | C1-C2-C3-C4 93°; C2-C3-C4-N5 65°; C3-C4-N5-H21 174°; C3-C4-O6-H23 -49°; C3-C4-C7-C8 96° | 2.30 |

C[C@@H]1CCC[C@@H](Br)C1:

| conformer | shape | energy above the lowest (kcal/mol) |
| --- | --- | --- |
| 1 | C1 on C2 equatorial; Br7 on C6 axial | 0.00 |
| 2 | C1 on C2 axial; Br7 on C6 equatorial | 1.40 |
| 3 | differs in other angles | 6.03 |
| 4 | differs in other angles | 6.84 |

C[C@@H]1CCC[C@H](Br)C1:

| conformer | shape | energy above the lowest (kcal/mol) |
| --- | --- | --- |
| 1 | C1 on C2 equatorial; Br7 on C6 equatorial | 0.00 |
| 2 | differs in other angles | 6.39 |
| 3 | differs in other angles | 6.84 |

COc1cc(F)c2cccc(C=O)c2c1:

| conformer | shape | energy above the lowest (kcal/mol) |
| --- | --- | --- |
| 1 | C1-O2-C3-C4 -180°; C10-C11-C12-O13 -179° | 0.00 |
| 2 | C1-O2-C3-C4 0°; C10-C11-C12-O13 179° | 2.73 |
| 3 | C1-O2-C3-C4 180°; C10-C11-C12-O13 1° | 2.88 |
| 4 | C1-O2-C3-C4 1°; C10-C11-C12-O13 0° | 4.45 |